Relaxed molecules: computed positions (pm); atoms in the order of the SMILES, hydrogens last

## C=C[C@@H](SC)S/C=C\N

atom x y z
C1 -62.5 -106.5 259.0
C2 -120.8 -118.3 139.8
C3 -51.5 -86.7 11.8
S4 -65.4 -227.7 -99.8
C5 46.1 -174.0 -230.6
S6 -127.6 61.3 -66.4
C7 -67.3 185.7 41.7
C8 55.8 237.5 26.5
N9 148.3 196.7 -67.2
H10 40.7 -75.1 267.8
H11 -116.6 -127.6 350.0
H12 -224.6 -148.5 131.3
H13 53.9 -64.4 29.3
H14 51.6 -255.7 -302.2
H15 8.0 -85.1 -280.2
H16 145.6 -155.2 -190.4
H17 -130.0 219.0 123.0
H18 90.8 313.5 95.2
H19 108.5 145.9 -144.8
H20 216.9 265.0 -93.9

## OCc1cc(C2CC2)no1

atom x y z
O1 -39.5 375.4 -107.5
C2 54.2 279.9 -153.6
C3 29.8 144.6 -96.3
C4 99.2 61.8 -15.0
C5 13.8 -51.6 -0.3
C6 37.4 -171.7 81.6
C7 -61.6 -284.5 78.1
C8 -53.5 -197.8 199.8
N9 -97.4 -36.5 -67.8
O10 -88.0 88.5 -129.4
H11 -127.3 344.1 -130.5
H12 53.3 273.6 -262.8
H13 152.3 314.6 -122.1
H14 195.6 78.2 29.4
H15 141.5 -197.3 94.5
H16 -22.1 -384.7 84.3
H17 -146.5 -271.4 12.9
H18 -8.5 -238.5 289.0
H19 -133.0 -126.5 215.5

## O=C1[C@H]([N+](=O)[O-])CC[C@@H]1[SiH3]

atom x y z
O1 59.7 -220.3 -66.9
C2 20.7 -106.9 -58.7
C3 103.4 16.2 -101.1
N4 243.5 0.7 -53.4
O5 331.0 -10.5 -137.5
O6 260.2 -1.7 67.6
C7 30.3 134.6 -40.2
C8 -116.9 90.7 -44.0
C9 -112.5 -58.7 -7.7
Si10 -124.8 -89.0 179.0
H11 108.6 20.0 -209.7
H12 63.4 146.2 63.0
H13 48.5 227.5 -93.7
H14 -157.4 104.0 -144.4
H15 -177.9 150.1 23.8
H16 -191.9 -118.1 -53.1
H17 -259.7 -46.6 220.8
H18 -103.9 -231.6 208.1
H19 -24.1 -6.5 248.4

## CS(=O)(=O)/C(O)=C/C(=O)Cc1ccncc1

atom x y z
C1 198.1 9.3 -361.0
S2 31.4 -43.4 -340.1
O3 -42.4 -9.9 -457.7
O4 30.0 -176.7 -288.0
C5 -25.3 64.2 -208.7
O6 -10.1 192.8 -235.6
C7 -80.0 12.1 -96.9
C8 -131.0 102.2 5.5
O9 -123.2 224.6 -6.9
C10 -189.9 40.9 130.4
C11 -78.9 -16.9 214.5
C12 8.4 66.8 283.5
C13 111.7 10.4 357.1
N14 133.5 -121.1 366.1
C15 49.4 -200.5 299.5
C16 -56.9 -153.9 223.0
H17 198.1 115.0 -385.7
H18 253.2 -10.9 -269.7
H19 237.2 -49.7 -443.6
H20 -48.4 240.3 -157.5
H21 -84.7 -95.0 -85.5
H22 -260.2 -37.5 102.3
H23 -242.7 119.3 184.4
H24 -3.7 174.3 279.9
H25 180.4 73.7 411.6
H26 67.9 -306.8 307.7
H27 -121.4 -223.8 171.7